Computed geometry and vibrations (isolated molecules, Å, at the energy minimum):

CC(=O)CC(=O)O/N=C\CN, C6H10N2O3

Frequencies (harmonic, cm-1): 30, 37, 66, 87, 107, 127, 157, 217, 298, 313, 323, 341, 444, 483, 521, 541, 596, 645, 713, 847, 862, 869, 875, 891, 947, 960, 1001, 1047, 1071, 1126, 1178, 1196, 1206, 1284, 1323, 1344, 1357, 1401, 1419, 1441, 1474, 1486, 1510, 1664, 1707, 1775, 1831, 3045, 3058, 3074, 3110, 3118, 3130, 3167, 3173, 3503, 3598
Zero-point energy: 4.533 eV
Entropy at 298.15 K (vibrations below 60 cm^-1 counted as 60): 460.1 J/(mol K)
Rotational constants (GHz): 1.344, 0.909, 0.677

21
C6H10N2O3
C 0.428 -0.890 -1.810
C -0.548 0.239 -1.530
H -1.837 -0.224 -3.183
H -0.216 1.922 1.445
O 1.617 -0.897 0.328
C 1.701 -0.750 -1.021
C -1.912 0.085 -2.142
H -2.463 1.017 -2.061
C 0.001 -0.692 1.842
H 0.697 -0.865 -2.866
O 2.767 -0.488 -1.498
H -2.445 -0.701 -1.606
H 1.687 0.596 2.076
H -0.961 -0.995 2.240
O -0.241 1.196 -0.855
C 0.700 0.449 2.511
H 0.819 0.202 3.566
H -0.062 -1.839 -1.597
N -0.199 1.597 2.404
N 0.327 -1.318 0.781
H 0.140 2.358 2.976

C[C@H]1C[C@@H](O)[C@H](OC(F)(F)F)N1, C6H10F3NO2

Frequencies (harmonic, cm-1): 31, 50, 69, 91, 192, 224, 254, 287, 330, 357, 410, 440, 453, 486, 509, 614, 633, 654, 692, 755, 828, 835, 874, 887, 943, 961, 992, 1031, 1065, 1080, 1132, 1143, 1179, 1185, 1218, 1261, 1280, 1292, 1301, 1326, 1334, 1378, 1393, 1418, 1422, 1435, 1462, 1491, 1501, 1505, 3025, 3036, 3080, 3115, 3121, 3131, 3134, 3146, 3570, 3794
Zero-point energy: 4.701 eV
Entropy at 298.15 K (vibrations below 60 cm^-1 counted as 60): 444.6 J/(mol K)
Rotational constants (GHz): 1.721, 0.566, 0.508

22
C6H10F3NO2
C -0.404 0.541 2.693
H -0.089 -0.262 3.359
O -0.296 -1.299 -1.230
H 0.949 -1.419 1.096
C -0.561 0.039 1.273
F 1.118 -2.599 -2.352
C 0.192 1.050 -0.828
O 1.252 1.957 -0.600
C -0.908 1.134 0.240
H -1.351 0.933 3.063
C 0.696 -0.376 -0.650
H -1.887 0.955 -0.198
H -0.906 2.128 0.682
H 0.341 1.335 2.735
C 0.027 -1.820 -2.413
H 1.644 1.719 0.247
H 1.664 -0.573 -1.104
N 0.712 -0.497 0.758
F 0.286 -0.887 -3.340
H -0.165 1.237 -1.836
F -0.979 -2.562 -2.844
H -1.335 -0.733 1.247

O=C(O)CC(O)=S, C3H4O3S

Frequencies (harmonic, cm-1): 40, 57, 156, 324, 376, 481, 514, 531, 649, 652, 666, 834, 891, 962, 1132, 1162, 1185, 1298, 1349, 1396, 1436, 1469, 1829, 3076, 3148, 3739, 3770
Zero-point energy: 2.053 eV
Entropy at 298.15 K (vibrations below 60 cm^-1 counted as 60): 360.3 J/(mol K)
Rotational constants (GHz): 4.417, 1.255, 1.187

11
C3H4O3S
H 1.513 2.246 -0.824
H -0.785 -0.983 -1.070
O -1.309 -1.307 1.446
C 0.635 0.610 -1.000
S 1.664 0.032 -2.113
O 0.793 -0.527 1.551
H -1.403 0.518 -0.373
C -0.239 -0.655 0.954
C -0.534 -0.138 -0.435
H -1.057 -1.623 2.323
O 0.722 1.826 -0.459